Conformers of NCc1cnc(C#C[C@H]2CCNC2)cn1, calculated (gas phase, atoms numbered as in the SMILES, hydrogens last, ±0.1 kcal/mol)

conformer	shape	relative energy (kcal/mol)
1	H16-N1-C2-C3 55°; N1-C2-C3-C4 125°	0.00
2	H16-N1-C2-C3 -54°; N1-C2-C3-C4 -125°	0.06
3	H16-N1-C2-C3 -74°; N1-C2-C3-C4 -18°	0.52
4	H16-N1-C2-C3 -61°; N1-C2-C3-C4 123°	0.74
5	H16-N1-C2-C3 -177°; N1-C2-C3-C4 71°	1.13